Reaction thermochemistry, computed (isolated molecules, 298.15 K, ±3 kJ/mol)

reaction: ΔH (kJ/mol), Gibbs energy of reaction (kJ/mol)
CP(C)CC(CO)C1CC1 ⇌ C=C(CP(C)C)C1CC1 + O (water): 26.2, -21.6
CP(C)CC(CO)C1CC1 + [H][H] (hydrogen) ⇌ CC(C)C(CO)CP(C)C: -151.1, -116.8
CSC1CC(=O)N(CN)C1 + ClCl (chlorine) ⇌ NCN1CC(SCCl)CC1=O + Cl (hydrogen chloride): -113.6, -109.4
CSC1CC(=O)N(CN)C1 + OO (hydrogen peroxide) ⇌ CS(=O)C1CC(=O)N(CN)C1 + O (water): -220.9, -213.3
C#CCC1CCC(S)C1 + ClCl (chlorine) ⇌ C#CCC1(Cl)CCC(S)C1 + Cl (hydrogen chloride): -136.8, -134.2
C#CCC1CCC(S)C1 + [H][H] (hydrogen) ⇌ C=CCC1CCC(S)C1: -164.8, -130.6
CC(CCN)C(C)(C)C + ClCl (chlorine) ⇌ CC(C)(C)C(CCl)CCN + Cl (hydrogen chloride): -118.5, -115.8
CC(CCN)C(C)(C)C + ClCl (chlorine) ⇌ CC(CCN)C(C)(C)CCl + Cl (hydrogen chloride): -124.4, -119.8
CN=C(CCCl)OC + O (water) ⇌ CN=C(CCO)OC + Cl (hydrogen chloride): 20.0, 23.9
CN=C(CCCl)OC + C (methane) ⇌ CCCCl + CN=COC: 22.4, 15.1